**Proton affinities (calculated, gas phase, 298.15 K, from a machine-learned potential, ±0.019 eV)**

**SC1=CC1**

ion formed,atom,proton affinity (eV)
[SH2+]C1=CC1,S,7.703

**CSCOCC=O**

ion formed,atom,proton affinity (eV)
C[SH+]COCC=O,S,8.665
CSC[OH+]CC=O,O,8.446
CSCOCC=[OH+],O,8.424

**CC#CNC(=O)O**

ion formed,atom,proton affinity (eV)
CC#CNC(O)=[OH+],O,8.667
CC#CNC(=O)[OH2+],O,7.377